# Conformers (calculated, gas phase, atoms numbered as in the SMILES, hydrogens last, from a machine-learned potential, ±0.4 kJ/mol)

## CC(=O)[P@@H]CBr

conformer,shape,ΔE (kJ/mol)
1,C1-C2-P4-C5 -141°; C2-P4-C5-Br6 63°,0.00
2,C1-C2-P4-C5 -156°; C2-P4-C5-Br6 165°,4.09
3,C1-C2-P4-C5 -164°; C2-P4-C5-Br6 163°,4.33
4,C1-C2-P4-C5 47°; C2-P4-C5-Br6 52°,5.50
5,C1-C2-P4-C5 -172°; C2-P4-C5-Br6 -92°,6.20

## CC(=O)[P@@H]CC#N

conformer,shape,ΔE (kJ/mol)
1,C1-C2-P4-C5 -145°; C2-P4-C5-C6 63°,0.00
2,C1-C2-P4-C5 -159°; C2-P4-C5-C6 166°,3.29
3,C1-C2-P4-C5 39°; C2-P4-C5-C6 49°,8.45
4,C1-C2-P4-C5 40°; C2-P4-C5-C6 -80°,11.54

## CC(=O)[P@@H]CC(C)C

conformer,shape,ΔE (kJ/mol)
1,C1-C2-P4-C5 -151°; C2-P4-C5-C6 62°; P4-C5-C6-C7 72°,0.00
2,C1-C2-P4-C5 -148°; C2-P4-C5-C6 82°; P4-C5-C6-C7 174°,0.71
3,C1-C2-P4-C5 -153°; C2-P4-C5-C6 -171°; P4-C5-C6-C7 -65°,1.93
4,C1-C2-P4-C5 -149°; C2-P4-C5-C6 82°; P4-C5-C6-C7 68°,3.02
5,C1-C2-P4-C5 -150°; C2-P4-C5-C6 173°; P4-C5-C6-C7 66°,3.50

## CC(=O)[P@@H]CC=O

conformer,shape,ΔE (kJ/mol)
1,C1-C2-P4-C5 -154°; C2-P4-C5-C6 68°; P4-C5-C6-O7 109°,0.00
2,C1-C2-P4-C5 -141°; C2-P4-C5-C6 58°; P4-C5-C6-O7 -1°,0.14
3,C1-C2-P4-C5 -157°; C2-P4-C5-C6 164°; P4-C5-C6-O7 -8°,8.10
4,C1-C2-P4-C5 -159°; C2-P4-C5-C6 -85°; P4-C5-C6-O7 -104°,8.40

## CC(=O)[P@@H]COC(F)(F)F

conformer,shape,ΔE (kJ/mol)
1,C1-C2-P4-C5 -140°; C2-P4-C5-O6 59°; P4-C5-O6-C7 -176°; C5-O6-C7-F8 60°,0.00
2,C1-C2-P4-C5 44°; C2-P4-C5-O6 49°; P4-C5-O6-C7 -180°; C5-O6-C7-F8 -180°,4.67
3,C1-C2-P4-C5 -150°; C2-P4-C5-O6 -156°; P4-C5-O6-C7 -86°; C5-O6-C7-F8 177°,6.21
4,C1-C2-P4-C5 -156°; C2-P4-C5-O6 179°; P4-C5-O6-C7 176°; C5-O6-C7-F8 -180°,7.27
5,C1-C2-P4-C5 -167°; C2-P4-C5-O6 -118°; P4-C5-O6-C7 84°; C5-O6-C7-F8 -178°,7.61

## CC(=O)[P@@H]CS

conformer,shape,ΔE (kJ/mol)
1,C1-C2-P4-C5 -150°; C2-P4-C5-S6 56°; P4-C5-S6-H13 -69°,0.00
2,C1-C2-P4-C5 -161°; C2-P4-C5-S6 -82°; P4-C5-S6-H13 69°,2.00
3,C1-C2-P4-C5 -142°; C2-P4-C5-S6 70°; P4-C5-S6-H13 -171°,4.52
4,C1-C2-P4-C5 -154°; C2-P4-C5-S6 164°; P4-C5-S6-H13 59°,5.66
5,C1-C2-P4-C5 -156°; C2-P4-C5-S6 165°; P4-C5-S6-H13 178°,10.46